Conformers, computed (isolated molecules, atoms numbered as in the SMILES, hydrogens last, machine-learned potential, ±0.4 kJ/mol):

**COC(=O)[C@@H]1NC(=O)[C@@H]1SC**

conformer: shape | ΔE (kJ/mol)
1: C1-O2-C3-O4 -5°; O2-C3-C5-N6 8°; C7-C9-S10-C11 179° | 0.0
2: C1-O2-C3-O4 4°; O2-C3-C5-N6 176°; C7-C9-S10-C11 64° | 0.1
3: C1-O2-C3-O4 5°; O2-C3-C5-N6 -178°; C7-C9-S10-C11 173° | 0.5
4: C1-O2-C3-O4 -4°; O2-C3-C5-N6 3°; C7-C9-S10-C11 66° | 4.4

**COC(=O)[C@@H]1NC(=O)[C@H]1SC**

1: C1-O2-C3-O4 2°; O2-C3-C5-N6 -175°; C7-C9-S10-C11 40° | 0.0
2: C1-O2-C3-O4 1°; O2-C3-C5-N6 -179°; C7-C9-S10-C11 -70° | 3.2
3: C1-O2-C3-O4 0°; O2-C3-C5-N6 178°; C7-C9-S10-C11 177° | 5.1

**CO[C@@H]1C(=O)N[C@H]1Br**

1: C1-O2-C3-C4 -79° | 0.0
2: C1-O2-C3-C4 -178° | 2.6
3: C1-O2-C3-C4 39° | 2.7

**CO[C@@H]1C(=O)N[C@@H]1C(=O)O**

1: C1-O2-C3-C4 -77°; N6-C7-C8-O9 -2°; C7-C8-O10-H17 178° | 0.0
2: C1-O2-C3-C4 -166°; N6-C7-C8-O9 -1°; C7-C8-O10-H17 179° | 3.6
3: C1-O2-C3-C4 -170°; N6-C7-C8-O9 175°; C7-C8-O10-H17 -177° | 3.8
4: C1-O2-C3-C4 -77°; N6-C7-C8-O9 166°; C7-C8-O10-H17 -177° | 4.0
5: C1-O2-C3-C4 -78°; N6-C7-C8-O9 48°; C7-C8-O10-H17 20°; hydrogen bond O10-H···O2 1.80 Å | 8.3

**CO[C@@H]1C(=O)N[C@H]1C(=O)O**

1: C1-O2-C3-C4 -79°; N6-C7-C8-O9 0°; C7-C8-O10-H17 -179° | 0.0
2: C1-O2-C3-C4 -79°; N6-C7-C8-O9 136°; C7-C8-O10-H17 -179° | 5.0
3: C1-O2-C3-C4 -179°; N6-C7-C8-O9 -172°; C7-C8-O10-H17 178° | 5.0
4: C1-O2-C3-C4 -79°; N6-C7-C8-O9 170°; C7-C8-O10-H17 -180° | 5.2

**CO[C@@H]1C(=O)N[C@H]1C(C)(C)C**

1: C1-O2-C3-C4 -78°; N6-C7-C8-C9 52° | 0.0
2: C1-O2-C3-C4 39°; N6-C7-C8-C9 172° | 4.8
3: C1-O2-C3-C4 -179°; N6-C7-C8-C9 -67° | 7.8